Conformers of Cc1nc(S(=O)(=O)N(C#N)/C=N\O)oc1Cl, calculated (isolated molecules, atoms numbered as in the SMILES, hydrogens last, from a machine-learned potential, ±0.4 kJ/mol)

conformer: shape | relative energy (kJ/mol)
1: N3-C4-S5-O6 -179°; C4-S5-N8-C9 68°; S5-N8-C11-N12 -163°; C11-N12-O13-H21 -180° | 0.00
2: N3-C4-S5-O6 4°; C4-S5-N8-C9 68°; S5-N8-C11-N12 -163°; C11-N12-O13-H21 -179° | 2.73
3: N3-C4-S5-O6 54°; C4-S5-N8-C9 99°; S5-N8-C11-N12 55°; C11-N12-O13-H21 -176° | 6.34
4: N3-C4-S5-O6 93°; C4-S5-N8-C9 -70°; S5-N8-C11-N12 86°; C11-N12-O13-H21 -179° | 9.36
5: N3-C4-S5-O6 84°; C4-S5-N8-C9 -67°; S5-N8-C11-N12 85°; C11-N12-O13-H21 -179° | 12.72